Proton affinities (computed, gas phase, 298.15 K, machine-learned potential, ±2 kJ/mol)

O=C(OCCc1ccccc1)C(O)S

ion formed	atom	proton affinity (kJ/mol)
OC(S)C(=[OH+])OCCc1ccccc1	O	857
O=C(OCCc1ccccc1)C(O)[SH2+]	S	828
O=C(OCCc1ccccc1)C([OH2+])S	O	814
O=C([OH+]CCc1ccccc1)C(O)S	O	786

O=C(OCCc1ccccc1)C(O)[N+](=O)[O-]

ion formed	atom	proton affinity (kJ/mol)
O=[N+]([O-])C(O)C(=[OH+])OCCc1ccccc1	O	817
O=C(OCCc1ccccc1)C([OH2+])[N+](=O)[O-]	O	760
O=C([OH+]CCc1ccccc1)C(O)[N+](=O)[O-]	O	741

O=C(OCCl)C(O)C(F)(F)F

ion formed	atom	proton affinity (kJ/mol)
OC(C(=[OH+])OCCl)C(F)(F)F	O	776
O=C([OH+]CCl)C(O)C(F)(F)F	O	701

O=C(OCCl)C(O)Cl

ion formed	atom	proton affinity (kJ/mol)
OC(Cl)C(=[OH+])OCCl	O	779
O=C([OH+]CCl)C(O)Cl	O	696

O=C(OCCl)C(O)O

ion formed	atom	proton affinity (kJ/mol)
OC(O)C(=[OH+])OCCl	O	800
O=C(OCCl)C(O)[OH2+]	O	771
O=C([OH+]CCl)C(O)O	O	728

O=C(OCCl)C(O)S

ion formed	atom	proton affinity (kJ/mol)
OC(S)C(=[OH+])OCCl	O	805
O=C(OCCl)C(O)[SH2+]	S	767
O=C([OH+]CCl)C(O)S	O	728

O=C(OCCl)C(O)[N+](=O)[O-]

ion formed	atom	proton affinity (kJ/mol)
O=[N+]([O-])C(O)C(=[OH+])OCCl	O	764
O=C(OCCl)C([OH2+])[N+](=O)[O-]	O	721
O=C([OH+]CCl)C(O)[N+](=O)[O-]	O	681

O=C(OCCl)C(O)c1ccccc1

ion formed	atom	proton affinity (kJ/mol)
OC(C(=[OH+])OCCl)c1ccccc1	O	833
O=C(OCCl)C([OH2+])c1ccccc1	O	812
O=C([OH+]CCl)C(O)c1ccccc1	O	757